## Geometry, computed (isolated molecules, Å, at the energy minimum)

28
C14H12O2
C 1.448 1.116 1.826
H -2.424 0.825 -3.248
H 1.217 -2.128 -1.692
C -0.570 -0.164 1.616
H -1.519 -2.808 0.032
C -0.522 -0.048 -3.725
C 0.737 0.075 1.221
C 2.845 1.374 1.421
C 0.412 -1.492 -2.039
H -0.453 0.431 -4.690
H 1.369 -1.048 -3.906
C 0.500 -0.882 -3.287
H 3.327 2.224 1.936
C -0.698 -1.281 -1.228
C -0.817 -1.980 0.101
H 0.150 -2.382 0.413
C 0.868 1.914 2.803
C -1.719 -0.442 -1.670
C -1.161 0.636 2.602
H -2.181 0.425 2.890
H 1.233 -0.499 0.454
H -0.916 2.273 3.951
O -1.362 -1.152 1.122
C -0.447 1.666 3.190
C -1.630 0.173 -2.912
O 3.451 0.726 0.598
H 1.438 2.715 3.255
H -2.576 -0.267 -1.034
SMILES: O=Cc1cccc(OCc2ccccc2)c1

25
C11H9FN2OS
N 0.279 0.430 -0.174
H 1.325 -2.654 3.838
C -1.797 -0.197 -3.731
C -0.403 0.275 -1.392
C 1.197 0.373 2.432
C -0.346 1.201 -2.434
F -2.474 -0.425 -4.871
H 2.513 -1.250 1.935
S -0.085 0.644 3.565
H 1.989 2.205 1.836
H -0.535 -1.245 5.033
C 1.025 1.500 0.232
N 1.576 1.351 1.502
H 0.241 2.096 -2.321
C -1.869 -1.129 -2.712
C -1.167 -0.885 -1.541
H 0.181 -0.323 0.486
C 0.085 -0.929 4.211
H -1.020 1.662 -4.426
O 1.242 2.500 -0.421
C -1.051 0.958 -3.608
H -2.461 -2.022 -2.837
H -1.214 -1.603 -0.732
C 1.063 -1.641 3.576
C 1.705 -0.891 2.554
SMILES: O=C(Nc1ccc(F)cc1)Nc1cccs1

14
C4H6N2O2
C -0.804 0.330 -1.098
C 0.302 1.097 0.903
O -0.030 2.252 0.724
H 0.804 1.306 2.815
H -0.773 -2.629 -3.363
C -0.787 -0.824 -1.992
O 1.052 -0.611 2.359
H 0.167 -0.862 0.385
H -0.426 1.213 -1.612
N 1.098 0.763 2.014
N 0.033 0.078 0.059
H -1.831 0.550 -0.801
C -0.780 -1.787 -2.716
H 1.975 -0.876 2.322
SMILES: C#CCNC(=O)NO

21
C6H12N2O
H 0.606 -2.244 -0.295
N -0.237 0.418 -2.011
C -0.280 1.669 0.506
O -0.032 -0.104 -3.300
H 1.999 -1.908 0.737
H 0.560 -2.680 1.413
H 0.596 -0.320 2.079
H 0.083 2.298 1.318
C -1.513 0.848 0.968
C 0.780 0.616 0.161
H -1.802 1.134 1.979
H -0.507 2.307 -0.343
C 0.910 -1.932 0.705
H -0.836 0.151 -3.757
C 0.328 -0.578 1.049
N -1.127 -0.571 0.960
H 1.649 -0.298 -1.695
H -2.372 0.998 0.318
C 0.786 0.217 -1.279
H 1.786 0.940 0.431
H -1.378 -0.961 0.058
SMILES: C[C@@H]1NCC[C@@H]1/C=N/O

21
C6H12N2O
H 0.355 -2.556 0.610
C -0.947 -0.301 -1.326
H -0.256 -0.329 -2.160
H 0.354 2.790 0.742
N -2.142 -0.014 -1.670
C 0.648 -1.686 0.027
O -3.004 0.046 -0.557
H 0.195 0.559 1.750
H -1.278 -0.847 0.683
H -1.250 2.115 0.434
H -3.848 0.227 -0.975
H 1.968 -1.177 1.670
C -0.188 2.003 0.217
H 0.824 -2.019 -0.995
C 0.302 0.640 0.656
N 1.683 0.388 0.251
C -0.436 -0.579 0.051
H 2.329 1.003 0.727
H 2.822 -1.385 0.131
C 1.906 -1.014 0.586
H -0.036 2.137 -0.852
SMILES: C[C@@H]1NCC[C@@H]1/C=N\O

29
C11H15O2P
H 0.221 2.091 0.942
H 1.903 -3.240 -2.794
H -0.755 -0.815 1.520
H -1.959 -0.648 2.820
C -0.216 0.903 -0.788
P -2.052 1.195 1.253
C -0.124 0.438 3.133
H -0.969 2.809 -0.150
H 2.843 -1.959 -3.599
H -2.072 2.185 2.269
H -0.685 -0.111 5.107
C -0.990 0.745 -1.943
H -1.884 1.342 -2.072
C 1.293 -0.804 -1.628
H 0.242 1.401 5.008
C 1.953 -2.587 -3.667
C -0.534 0.807 4.536
O 0.783 -1.804 -3.790
H -1.227 -0.282 -3.820
C -0.621 1.872 0.288
C 0.920 0.115 -0.646
C 0.514 -0.942 -2.772
H 2.184 -1.396 -1.485
O 1.012 0.607 2.736
H 2.005 -3.192 -4.567
H -1.480 1.348 4.537
C -1.193 -0.128 2.245
C -0.634 -0.161 -2.925
H 1.520 0.211 0.249
SMILES: COc1ccc(C[P@@H]CC(C)=O)cc1